**Computed conformers (isolated molecules, atoms numbered as in the SMILES, hydrogens last, from a machine-learned potential, ±0.004 eV)**

**COC(=O)[C@@H]1CCCN[C@H]2CCC[C@@H](C)[C@@H]21**

conformer: shape | relative energy (eV)
1: C1-O2-C3-O4 -1°; O2-C3-C5-C6 -85°; N9 on C10 equatorial; C15 on C14 equatorial; C5 on C16 equatorial | 0.000
2: C1-O2-C3-O4 0°; O2-C3-C5-C6 92°; N9 on C10 equatorial; C15 on C14 equatorial; C5 on C16 equatorial | 0.037
3: C1-O2-C3-O4 1°; O2-C3-C5-C6 -133°; N9 on C10 equatorial; C15 on C14 equatorial; C5 on C16 equatorial | 0.046
4: C1-O2-C3-O4 0°; O2-C3-C5-C6 90°; N9 on C10 equatorial; C15 on C14 equatorial; C5 on C16 equatorial | 0.065

**FC(F)(F)c1ccccc1C(F)(F)CNc1ccccc1**

1: F1-C2-C5-C6 -15°; C9-C10-C11-F12 -28°; C10-C11-C14-N15 -62°; C11-C14-N15-C16 79°; C14-N15-C16-C17 -157° | 0.000
2: F1-C2-C5-C6 -111°; C9-C10-C11-F12 42°; C10-C11-C14-N15 -61°; C11-C14-N15-C16 81°; C14-N15-C16-C17 25° | 0.065
3: F1-C2-C5-C6 15°; C9-C10-C11-F12 31°; C10-C11-C14-N15 47°; C11-C14-N15-C16 71°; C14-N15-C16-C17 26° | 0.071
4: F1-C2-C5-C6 16°; C9-C10-C11-F12 31°; C10-C11-C14-N15 49°; C11-C14-N15-C16 73°; C14-N15-C16-C17 24° | 0.072
5: F1-C2-C5-C6 102°; C9-C10-C11-F12 -143°; C10-C11-C14-N15 -67°; C11-C14-N15-C16 171°; C14-N15-C16-C17 -17° | 0.095

**O=C(CS)OC(=O)CCF**

1: O1-C2-C3-S4 130°; C2-C3-S4-H13 -66°; O1-C2-O5-C6 149°; C2-O5-C6-O7 -20°; O5-C6-C8-C9 159° | 0.000
2: O1-C2-C3-S4 -106°; C2-C3-S4-H13 -71°; O1-C2-O5-C6 16°; C2-O5-C6-O7 -142°; O5-C6-C8-C9 145° | 0.015
3: O1-C2-C3-S4 130°; C2-C3-S4-H13 97°; O1-C2-O5-C6 148°; C2-O5-C6-O7 -14°; O5-C6-C8-C9 175° | 0.042
4: O1-C2-C3-S4 109°; C2-C3-S4-H13 73°; O1-C2-O5-C6 -17°; C2-O5-C6-O7 155°; O5-C6-C8-C9 -160° | 0.045
5: O1-C2-C3-S4 -104°; C2-C3-S4-H13 -66°; O1-C2-O5-C6 -7°; C2-O5-C6-O7 141°; O5-C6-C8-C9 -146° | 0.050

**CC(=O)Oc1nc2ccc(C(=O)O)cc2[nH]1**

1: C1-C2-O4-C5 -180°; C2-O4-C5-N6 -180°; C9-C10-C11-O12 -180°; C10-C11-O13-H22 -180°; hydrogen bond N16-H···O3 2.02 Å | 0.000
2: C1-C2-O4-C5 180°; C2-O4-C5-N6 180°; C9-C10-C11-O12 0°; C10-C11-O13-H22 -180°; hydrogen bond N16-H···O3 2.02 Å | 0.005

**N#Cc1ccc(N)c(NCN)c1[C@@](O)(c1ccn[nH]1)C(F)(F)F**

1: C5-C6-N7-H26 -154°; C6-C8-N9-C10 80°; C8-N9-C10-N11 58°; N9-C10-N11-H31 143°; C8-C12-C13-O14 20°; hydrogen bond N9-H···O14 2.04 Å; hydrogen bond O14-H···N11 1.83 Å | 0.000
2: C5-C6-N7-H26 -7°; C6-C8-N9-C10 -89°; C8-N9-C10-N11 60°; N9-C10-N11-H31 149°; C8-C12-C13-O14 18°; hydrogen bond N7-H···N11 2.06 Å | 0.114
3: C5-C6-N7-H26 9°; C6-C8-N9-C10 89°; C8-N9-C10-N11 -64°; N9-C10-N11-H31 -145°; C8-C12-C13-O14 21°; hydrogen bond N7-H···N11 2.05 Å | 0.135
4: C5-C6-N7-H26 153°; C6-C8-N9-C10 80°; C8-N9-C10-N11 -164°; N9-C10-N11-H31 168°; C8-C12-C13-O14 20° | 0.222
5: C5-C6-N7-H26 -156°; C6-C8-N9-C10 70°; C8-N9-C10-N11 62°; N9-C10-N11-H31 48°; C8-C12-C13-O14 21° | 0.228

**CC(=O)CC#CCCO**

1: C1-C2-C4-C5 -180°; C6-C7-C8-O9 -57°; C7-C8-O9-H19 64°; hydrogen bond O9-H···O3 2.20 Å | 0.000
2: C1-C2-C4-C5 -52°; C6-C7-C8-O9 60°; C7-C8-O9-H19 -60° | 0.065
3: C1-C2-C4-C5 52°; C6-C7-C8-O9 61°; C7-C8-O9-H19 -57° | 0.070
4: C1-C2-C4-C5 45°; C6-C7-C8-O9 -60°; C7-C8-O9-H19 57° | 0.070
5: C1-C2-C4-C5 38°; C6-C7-C8-O9 179°; C7-C8-O9-H19 179° | 0.111